# Calculated geometry (gas phase, Å, at the energy minimum)

## CP(C)CSSCC(N)=O, C5H12NOPS2

22
CP(C)CSSCC(N)=O
C -1.9031 -1.6492 -0.2225
P -1.6588 -1.3872 1.5770
C -2.8193 0.0066 1.8654
C -0.0333 -0.5083 1.5806
S 0.0238 0.9843 0.5494
S 1.9923 1.5029 0.6293
C 2.7132 0.4042 -0.6147
C 2.1893 0.5583 -2.0335
N 1.9123 1.8238 -2.4319
O 2.1048 -0.4096 -2.7624
H -2.8719 -2.1252 -0.3706
H -1.8673 -0.7257 -0.7985
H -1.1370 -2.3272 -0.5970
H -2.6463 0.4254 2.8560
H -2.7314 0.7997 1.1234
H -3.8353 -0.3859 1.8411
H 0.7114 -1.2173 1.2174
H 0.2159 -0.2406 2.6067
H 2.5806 -0.6357 -0.3285
H 3.7826 0.6269 -0.6097
H 1.4877 1.9363 -3.3343
H 1.7898 2.5435 -1.7427

Rotational constants (GHz): 1.400, 0.444, 0.389

## CP(C)CSSCS(C)(=O)=O, C5H13O2PS3

24
CP(C)CSSCS(C)(=O)=O
C -1.9058 -2.2997 -1.0391
P -0.8571 -1.2832 0.0723
C -0.2903 -2.5721 1.2512
C 0.6806 -1.2243 -0.9449
S 0.6224 -0.1069 -2.3752
S -0.2997 1.5868 -1.7486
C 0.9961 2.5833 -0.9864
S 1.2766 2.2973 0.7574
C -0.3257 2.4209 1.4812
O 2.0823 3.3901 1.2194
O 1.7390 0.9496 0.9349
H -1.4082 -3.2246 -1.3350
H -2.8383 -2.5441 -0.5319
H -2.1476 -1.7249 -1.9324
H -1.1231 -2.8626 1.8909
H 0.4928 -2.1543 1.8832
H 0.0923 -3.4593 0.7442
H 0.8788 -2.2012 -1.3959
H 1.5117 -0.9398 -0.3049
H 0.7162 3.6313 -1.0919
H 1.9587 2.4097 -1.4665
H -0.7476 3.3967 1.2540
H -0.9454 1.6070 1.1122
H -0.1585 2.3243 2.5520

Rotational constants (GHz): 0.953, 0.447, 0.366

## CP(C)CSSCc1cccs1, C8H13PS3

25
CP(C)CSSCc1cccs1
C -1.3638 -1.4602 3.0894
P 0.0222 -0.3851 2.5518
C 1.2911 -1.6694 2.2404
C -0.5274 0.0081 0.8330
S -0.9632 -1.3735 -0.2806
S 0.7536 -1.7462 -1.2914
C 0.6102 -0.6375 -2.7473
C 0.4814 0.7953 -2.3821
C -0.6728 1.5278 -2.3204
C -0.4715 2.8394 -1.8088
C 0.8340 3.0758 -1.4873
S 1.8207 1.7121 -1.8072
H -1.5332 -2.2833 2.3939
H -2.2749 -0.8689 3.1783
H -1.1325 -1.8681 4.0728
H 0.9053 -2.4806 1.6217
H 2.1570 -1.2267 1.7505
H 1.6109 -2.0750 3.2000
H 0.2332 0.6107 0.3376
H -1.4265 0.6246 0.9039
H -0.2523 -0.9520 -3.3307
H 1.5147 -0.8431 -3.3218
H -1.6308 1.1282 -2.6174
H -1.2553 3.5708 -1.6874
H 1.2698 3.9769 -1.0909

Rotational constants (GHz): 0.857, 0.371, 0.327